Enthalpies of isomers, computed (gas phase, 298.15 K):

C13H23NO3S2 (±1.2 kJ/mol):

isomer: relative enthalpy (kJ/mol)
- CCN(C)[C@]1(S)CCO[C@@H]1OC(=O)[C@H]1CCCCS1: 0
- CCN(C)[C@]1(S)CCO[C@H]1OC(=O)[C@H]1CCCCS1: 5
- CCN(C)[C@]1(S)CCO[C@@H]1OC(=O)[C@@H]1CCCCS1: 7
- CCN(C)[C@]1(S)CCO[C@H]1OC(=O)[C@@H]1CCCCS1: 22

C10H21N3O2 (±1 kJ/mol):

- C=C(NN)[C@H]1CN[C@@H](CCO)[C@@H]1CCO: 0
- C=C(NN)[C@H]1CN[C@H](CCO)[C@@H]1CCO: 3
- C=C(NN)[C@H]1CN[C@H](CCO)[C@H]1CCO: 10
- C=C(NN)[C@H]1CN[C@@H](CCO)[C@H]1CCO: 20

C7H9NO2 (±0.8 kJ/mol):

- CO[C@H]1N[C@@H]1c1ccco1: 0
- CO[C@H]1N[C@H]1c1ccco1: 9

C6H12N2O3 (±2 kJ/mol):

- CO[C@H](N)C(=O)NCC(C)=O: 0
- O=[N+]([O-])C1(NO)CCCCC1: 347